Heats of reaction (computed, isolated molecules, 298.15 K, from a machine-learned potential, ±0.8 kcal/mol)

reaction	type	ΔH (kcal/mol)
C=Cc1cccnc1C(=O)OC + chlorine, ClCl ⇌ C=Cc1cccnc1C(=O)OCCl + hydrogen chloride, Cl	chlorination of a saturated carbon	-28.4
C=Cc1cccnc1C(=O)OC + nitric acid, O[N+](=O)[O-] ⇌ C=Cc1c([N+](=O)[O-])ccnc1C(=O)OC + water, O	nitration of the aromatic ring with nitric acid	-22.8